One bond to hydrogen stretched or pressed, calculated positions (Å) and forces (kcal/mol/Å, ±0.2). Atoms in the order of the SMILES, hydrogens last

molecule                        bond     relaxed length (Å)  length (Å)  force on H, away from its neighbour (kcal/mol/Å)  energy above the relaxed shape (kcal/mol)
CN(C)CC(=O)O/N=C/c1ccc(C#N)cc1  C12–H28  1.080               1.296       -97.6                                             12.9

## CN(C)CC(=O)O/N=C/c1ccc(C#N)cc1

atom x y z Fx Fy Fz
C1 -0.221 3.092 -3.814 0.6 0.1 0.3
N2 -1.504 2.592 -3.350 -0.5 -0.3 0.0
C3 -2.029 1.540 -4.205 -0.4 0.6 0.2
C4 -1.523 2.263 -1.952 0.3 0.3 0.0
C5 -0.629 1.109 -1.516 -0.2 0.2 -0.4
O6 0.086 0.448 -2.203 0.2 -0.2 -0.1
O7 -0.783 0.946 -0.158 0.0 -0.3 0.5
N8 0.004 -0.102 0.350 0.1 0.1 -0.2
C9 -0.183 -0.194 1.610 0.0 0.4 0.3
C10 0.533 -1.217 2.375 0.7 -1.0 0.0
C11 0.312 -1.308 3.748 -1.2 0.2 5.0
C12 0.971 -2.266 4.507 -14.3 -5.2 86.5
C13 1.860 -3.140 3.884 0.0 -1.3 5.3
C14 2.547 -4.132 4.659 0.2 -0.1 0.0
N15 3.104 -4.931 5.285 0.0 -0.1 0.0
C16 2.087 -3.054 2.505 -0.5 0.7 -0.3
C17 1.427 -2.098 1.757 0.0 0.2 -1.7
H18 0.564 2.330 -3.821 0.1 0.0 -0.1
H19 0.096 3.917 -3.175 -0.2 -0.2 -0.1
H20 -0.341 3.476 -4.825 -0.1 0.2 -0.2
H21 -2.145 1.934 -5.213 0.0 0.0 0.0
H22 -1.386 0.655 -4.248 0.4 -0.5 0.0
H23 -3.013 1.241 -3.844 0.0 0.0 0.0
H24 -2.541 2.014 -1.647 -0.2 -0.2 0.0
H25 -1.227 3.135 -1.366 0.0 0.2 0.1
H26 -0.863 0.476 2.130 0.0 -0.1 0.1
H27 -0.378 -0.627 4.227 -0.2 0.2 -0.1
H28 0.769 -2.354 5.784 15.5 6.3 -96.2
H29 2.778 -3.738 2.035 0.0 0.0 0.4
H30 1.593 -2.021 0.691 -0.1 -0.1 0.8